**Computed conformers of C#CC[Si](C)(C)c1cncc(C(F)F)n1 (gas phase, atoms numbered as in the SMILES, hydrogens last, machine-learned potential, ±0.4 kJ/mol)**

conformer: shape | energy above the lowest (kJ/mol)
- 1: C2-C3-Si4-C5 -58°; C3-Si4-C7-C8 -112°; C10-C11-C12-F13 49° | 0.0
- 2: C2-C3-Si4-C5 65°; C3-Si4-C7-C8 -123°; C10-C11-C12-F13 49° | 0.3
- 3: C2-C3-Si4-C5 -65°; C3-Si4-C7-C8 127°; C10-C11-C12-F13 52° | 0.3
- 4: C2-C3-Si4-C5 179°; C3-Si4-C7-C8 2°; C10-C11-C12-F13 42° | 0.7
- 5: C2-C3-Si4-C5 179°; C3-Si4-C7-C8 0°; C10-C11-C12-F13 56° | 0.7